Tautomers, computed (gas phase, 298.15 K, ±0.3 kcal/mol):

| tautomer A | tautomer B | ΔH (A to B) (kcal/mol) | ΔG (A to B) (kcal/mol) |
| --- | --- | --- | --- |
| CC(O)=CC1=CC1 | CC(=O)CC1=CC1 | -1.7 | -2.7 |
| C=C(O)C=C1CC1 | CC(=O)CC1=CC1 | 6.5 | 5.1 |
| C=C(O)CC1=CC1 | CC(=O)CC1=CC1 | -11.3 | -11.9 |
| CC(=O)C=C1CC1 | CC(=O)CC1=CC1 | 17.2 | 16.4 |